Conformers, calculated (isolated molecules, atoms numbered as in the SMILES, hydrogens last, machine-learned potential, ±0.4 kJ/mol):

C#C[C@@H](C=C)O/C=C\SC:

{"conformer": "1", "shape": "C2-C3-C4-C5 136°; C2-C3-O6-C7 -53°; C3-O6-C7-C8 -151°; C7-C8-S9-C10 165°", "energy_above_the_lowest_kj_per_mol": 0.0}
{"conformer": "2", "shape": "C2-C3-C4-C5 -6°; C2-C3-O6-C7 64°; C3-O6-C7-C8 157°; C7-C8-S9-C10 -169°", "energy_above_the_lowest_kj_per_mol": 1.0}
{"conformer": "3", "shape": "C2-C3-C4-C5 127°; C2-C3-O6-C7 64°; C3-O6-C7-C8 160°; C7-C8-S9-C10 -170°", "energy_above_the_lowest_kj_per_mol": 1.4}
{"conformer": "4", "shape": "C2-C3-C4-C5 -5°; C2-C3-O6-C7 67°; C3-O6-C7-C8 -168°; C7-C8-S9-C10 169°", "energy_above_the_lowest_kj_per_mol": 1.5}
{"conformer": "5", "shape": "C2-C3-C4-C5 -4°; C2-C3-O6-C7 -62°; C3-O6-C7-C8 176°; C7-C8-S9-C10 48°", "energy_above_the_lowest_kj_per_mol": 2.1}

C#C[C@@H](C=C)O/C=C\c1ccco1:

{"conformer": "1", "shape": "C2-C3-C4-C5 131°; C2-C3-O6-C7 72°; C3-O6-C7-C8 -175°; C7-C8-C9-C10 5°", "energy_above_the_lowest_kj_per_mol": 0.0}
{"conformer": "2", "shape": "C2-C3-C4-C5 130°; C2-C3-O6-C7 70°; C3-O6-C7-C8 -170°; C7-C8-C9-C10 2°", "energy_above_the_lowest_kj_per_mol": 0.0}
{"conformer": "3", "shape": "C2-C3-C4-C5 -120°; C2-C3-O6-C7 168°; C3-O6-C7-C8 176°; C7-C8-C9-C10 2°", "energy_above_the_lowest_kj_per_mol": 0.1}
{"conformer": "4", "shape": "C2-C3-C4-C5 -121°; C2-C3-O6-C7 -56°; C3-O6-C7-C8 -161°; C7-C8-C9-C10 -4°", "energy_above_the_lowest_kj_per_mol": 2.2}

C#C/C=C/O[C@@H](C#CC)C=C:

{"conformer": "1", "shape": "C3-C4-O5-C6 -4°; C4-O5-C6-C7 73°; O5-C6-C10-C11 -129°", "energy_above_the_lowest_kj_per_mol": 0.0}
{"conformer": "2", "shape": "C3-C4-O5-C6 -3°; C4-O5-C6-C7 72°; O5-C6-C10-C11 121°", "energy_above_the_lowest_kj_per_mol": 1.3}
{"conformer": "3", "shape": "C3-C4-O5-C6 -4°; C4-O5-C6-C7 73°; O5-C6-C10-C11 2°", "energy_above_the_lowest_kj_per_mol": 2.0}
{"conformer": "4", "shape": "C3-C4-O5-C6 -175°; C4-O5-C6-C7 -53°; O5-C6-C10-C11 6°", "energy_above_the_lowest_kj_per_mol": 5.3}
{"conformer": "5", "shape": "C3-C4-O5-C6 2°; C4-O5-C6-C7 161°; O5-C6-C10-C11 130°", "energy_above_the_lowest_kj_per_mol": 6.0}

C#C/C=C\O[C@@H](C#CC)C=C:

{"conformer": "1", "shape": "C3-C4-O5-C6 -167°; C4-O5-C6-C7 -52°; O5-C6-C10-C11 8°", "energy_above_the_lowest_kj_per_mol": 0.0}
{"conformer": "2", "shape": "C3-C4-O5-C6 171°; C4-O5-C6-C7 60°; O5-C6-C10-C11 120°", "energy_above_the_lowest_kj_per_mol": 1.3}
{"conformer": "3", "shape": "C3-C4-O5-C6 165°; C4-O5-C6-C7 157°; O5-C6-C10-C11 -4°", "energy_above_the_lowest_kj_per_mol": 3.6}
{"conformer": "4", "shape": "C3-C4-O5-C6 8°; C4-O5-C6-C7 71°; O5-C6-C10-C11 121°", "energy_above_the_lowest_kj_per_mol": 4.6}
{"conformer": "5", "shape": "C3-C4-O5-C6 7°; C4-O5-C6-C7 73°; O5-C6-C10-C11 4°", "energy_above_the_lowest_kj_per_mol": 5.6}

C#C/C=C\O[C@@H](C=C)CC#N:

{"conformer": "1", "shape": "C3-C4-O5-C6 -170°; C4-O5-C6-C7 77°; O5-C6-C7-C8 6°; O5-C6-C9-C10 177°", "energy_above_the_lowest_kj_per_mol": 0.0}
{"conformer": "2", "shape": "C3-C4-O5-C6 2°; C4-O5-C6-C7 158°; O5-C6-C7-C8 -2°; O5-C6-C9-C10 171°", "energy_above_the_lowest_kj_per_mol": 0.1}
{"conformer": "3", "shape": "C3-C4-O5-C6 1°; C4-O5-C6-C7 160°; O5-C6-C7-C8 -134°; O5-C6-C9-C10 170°", "energy_above_the_lowest_kj_per_mol": 0.4}
{"conformer": "4", "shape": "C3-C4-O5-C6 178°; C4-O5-C6-C7 68°; O5-C6-C7-C8 -128°; O5-C6-C9-C10 174°", "energy_above_the_lowest_kj_per_mol": 0.9}
{"conformer": "5", "shape": "C3-C4-O5-C6 2°; C4-O5-C6-C7 79°; O5-C6-C7-C8 10°; O5-C6-C9-C10 179°", "energy_above_the_lowest_kj_per_mol": 4.3}

C#C/C=C/O[C@@H](C=C)CN:

{"conformer": "1", "shape": "C3-C4-O5-C6 -2°; C4-O5-C6-C7 76°; O5-C6-C7-C8 -137°; O5-C6-C9-N10 59°; C6-C9-N10-H20 63°", "energy_above_the_lowest_kj_per_mol": 0.0}
{"conformer": "2", "shape": "C3-C4-O5-C6 -2°; C4-O5-C6-C7 77°; O5-C6-C7-C8 -137°; O5-C6-C9-N10 63°; C6-C9-N10-H20 -64°", "energy_above_the_lowest_kj_per_mol": 0.5}
{"conformer": "3", "shape": "C3-C4-O5-C6 -179°; C4-O5-C6-C7 73°; O5-C6-C7-C8 10°; O5-C6-C9-N10 -59°; C6-C9-N10-H20 59°", "energy_above_the_lowest_kj_per_mol": 1.9}
{"conformer": "4", "shape": "C3-C4-O5-C6 180°; C4-O5-C6-C7 70°; O5-C6-C7-C8 -124°; O5-C6-C9-N10 59°; C6-C9-N10-H20 -54°", "energy_above_the_lowest_kj_per_mol": 2.2}
{"conformer": "5", "shape": "C3-C4-O5-C6 -1°; C4-O5-C6-C7 75°; O5-C6-C7-C8 -143°; O5-C6-C9-N10 174°; C6-C9-N10-H20 -172°", "energy_above_the_lowest_kj_per_mol": 2.2}